**Dissociation curves, computed (gas phase, molecules kept rigid in the shapes that they have in contact, zero with the same shapes far apart, machine-learned potential, ±0.1 kcal/mol)**

CC#CCC=S and O, S···H:

distance (Å): energy (kcal/mol)
- 2.08: -1.7
- 2.28: -4.1
- 2.48: -4.7
- 2.68: -4.4
- 2.88: -3.8
- 3.18: -2.9
- 3.48: -2.1
- 3.98: -1.2
- 4.48: -0.8
- 5.48: -0.4
- 6.48: -0.2
- 8.48: -0.1

C=C[C@@H](O)Br and NC=O, Br···H:

- 2.12: -5.1
- 2.32: -13.1
- 2.52: -14.8
- 2.72: -13.9
- 2.92: -12.1
- 3.22: -9.3
- 3.52: -7.0
- 4.02: -4.3
- 4.52: -2.8
- 5.52: -1.3
- 6.52: -0.7
- 8.52: -0.3

[OH-] and CN, O···H:

- 1.28: -9.1
- 1.48: -16.8
- 1.68: -18.4
- 1.88: -17.6
- 2.08: -15.7
- 2.38: -12.7
- 2.68: -10.1
- 3.18: -7.0
- 3.68: -4.9
- 4.68: -2.7
- 5.68: -1.7
- 7.68: -0.8

CNC and O=c1cccc[nH]1, N···H:

- 1.46: -4.9
- 1.66: -11.0
- 1.86: -12.4
- 2.06: -11.7
- 2.26: -10.1
- 2.56: -7.7
- 2.86: -5.6
- 3.36: -3.2
- 3.86: -1.9
- 4.86: -0.7
- 5.86: -0.3
- 7.86: -0.1